Computed bond lengths and angles (gas phase, atoms numbered as in the SMILES, hydrogens last)

OCN1CCN(Cc2ccccc2)CC1:

| bond | length (Å) |
| --- | --- |
| O1-C2 | 1.406 |
| C2-N3 | 1.444 |
| N3-C4 | 1.456 |
| C4-C5 | 1.514 |
| C5-N6 | 1.456 |
| N6-C7 | 1.455 |
| C7-C8 | 1.506 |
| C8:C9 | 1.391 |
| C9:C10 | 1.393 |
| C10:C11 | 1.389 |
| C11:C12 | 1.393 |
| C12:C13 | 1.389 |
| N6-C14 | 1.455 |
| C14-C15 | 1.514 |
| C15-N3 | 1.458 |
| C13:C8 | 1.396 |
| O1-H16 | 0.961 |
| C2-H17 | 1.094 |
| C2-H18 | 1.098 |
| C4-H19 | 1.101 |
| C4-H20 | 1.091 |
| C5-H21 | 1.090 |
| C5-H22 | 1.103 |
| C7-H23 | 1.103 |
| C7-H24 | 1.093 |
| C9-H25 | 1.083 |
| C10-H26 | 1.081 |
| C11-H27 | 1.081 |
| C12-H28 | 1.081 |
| C13-H29 | 1.082 |
| C14-H30 | 1.102 |
| C14-H31 | 1.091 |
| C15-H32 | 1.088 |
| C15-H33 | 1.101 |

| angle | value (degrees) |
| --- | --- |
| O1-C2-N3 | 111.2 |
| C2-N3-C4 | 111.5 |
| C2-N3-C15 | 111.6 |
| C4-N3-C15 | 109.8 |
| N3-C4-C5 | 110.0 |
| C4-C5-N6 | 110.2 |
| C5-N6-C7 | 111.2 |
| C5-N6-C14 | 109.6 |
| C7-N6-C14 | 110.9 |
| N6-C7-C8 | 112.2 |
| C7-C8-C9 | 121.0 |
| C7-C8-C13 | 120.0 |
| C9-C8-C13 | 119.0 |
| C8-C9-C10 | 120.7 |

OCN1CCN(c2ccccc2)CC1:

| bond | length (Å) |
| --- | --- |
| O1-C2 | 1.405 |
| C2-N3 | 1.444 |
| N3-C4 | 1.457 |
| C4-C5 | 1.515 |
| C5-N6 | 1.453 |
| N6-C7 | 1.412 |
| C7:C8 | 1.402 |
| C8:C9 | 1.385 |
| C9:C10 | 1.393 |
| C10:C11 | 1.386 |
| C11:C12 | 1.394 |
| N6-C13 | 1.461 |
| C13-C14 | 1.514 |
| C14-N3 | 1.454 |
| C12:C7 | 1.397 |
| O1-H15 | 0.961 |
| C2-H16 | 1.094 |
| C2-H17 | 1.097 |
| C4-H18 | 1.088 |
| C4-H19 | 1.101 |
| C5-H20 | 1.100 |
| C5-H21 | 1.089 |
| C8-H22 | 1.081 |
| C9-H23 | 1.081 |
| C10-H24 | 1.080 |
| C11-H25 | 1.081 |
| C12-H26 | 1.079 |
| C13-H27 | 1.100 |
| C13-H28 | 1.086 |
| C14-H29 | 1.091 |
| C14-H30 | 1.101 |

| angle | value (degrees) |
| --- | --- |
| O1-C2-N3 | 111.1 |
| C2-N3-C4 | 111.8 |
| C2-N3-C14 | 111.9 |
| C4-N3-C14 | 109.5 |
| N3-C4-C5 | 110.2 |
| C4-C5-N6 | 109.9 |
| C5-N6-C7 | 116.4 |
| C5-N6-C13 | 110.7 |
| C7-N6-C13 | 114.6 |
| N6-C7-C8 | 119.1 |
| N6-C7-C12 | 122.7 |
| C8-C7-C12 | 118.2 |
| C7-C8-C9 | 120.9 |
| C8-C9-C10 | 120.6 |

Br[C@@H]1CN(Br)CCO1:

| bond | length (Å) |
| --- | --- |
| Br1-C2 | 1.930 |
| C2-C3 | 1.519 |
| C3-N4 | 1.466 |
| N4-Br5 | 1.895 |
| N4-C6 | 1.464 |
| C6-C7 | 1.517 |
| C7-O8 | 1.424 |
| O8-C2 | 1.397 |
| C2-H9 | 1.092 |
| C3-H10 | 1.096 |
| C3-H11 | 1.087 |
| C6-H12 | 1.088 |
| C6-H13 | 1.096 |
| C7-H14 | 1.094 |
| C7-H15 | 1.086 |

| angle | value (degrees) |
| --- | --- |
| Br1-C2-C3 | 109.2 |
| Br1-C2-O8 | 107.4 |
| C3-C2-O8 | 111.7 |
| C2-C3-N4 | 106.4 |
| C3-N4-Br5 | 108.2 |
| C3-N4-C6 | 109.4 |
| Br5-N4-C6 | 108.9 |
| N4-C6-C7 | 106.9 |
| C6-C7-O8 | 110.8 |
| C7-O8-C2 | 109.9 |

Br[C@@H]1CN(C2CC2)CCO1:

| bond | length (Å) |
| --- | --- |
| Br1-C2 | 1.934 |
| C2-C3 | 1.513 |
| C3-N4 | 1.458 |
| N4-C5 | 1.433 |
| C5-C6 | 1.496 |
| C6-C7 | 1.507 |
| N4-C8 | 1.457 |
| C8-C9 | 1.512 |
| C9-O10 | 1.427 |
| O10-C2 | 1.397 |
| C7-C5 | 1.496 |
| C2-H11 | 1.092 |
| C3-H12 | 1.100 |
| C3-H13 | 1.089 |
| C5-H14 | 1.090 |
| C6-H15 | 1.079 |
| C6-H16 | 1.079 |
| C7-H17 | 1.079 |
| C7-H18 | 1.079 |
| C8-H19 | 1.090 |
| C8-H20 | 1.101 |
| C9-H21 | 1.087 |
| C9-H22 | 1.095 |

| angle | value (degrees) |
| --- | --- |
| Br1-C2-C3 | 109.8 |
| Br1-C2-O10 | 107.2 |
| C3-C2-O10 | 111.7 |
| C2-C3-N4 | 108.2 |
| C3-N4-C5 | 111.1 |
| C3-N4-C8 | 109.7 |
| C5-N4-C8 | 111.9 |
| N4-C5-C6 | 117.4 |
| N4-C5-C7 | 117.4 |
| C6-C5-C7 | 60.5 |
| C5-C6-C7 | 59.8 |
| C6-C7-C5 | 59.8 |
| N4-C8-C9 | 109.0 |
| C8-C9-O10 | 110.9 |

BrN1CCO[C@@H](c2ccccc2)C1:

| bond | length (Å) |
| --- | --- |
| Br1-N2 | 1.900 |
| N2-C3 | 1.463 |
| C3-C4 | 1.518 |
| C4-O5 | 1.415 |
| O5-C6 | 1.417 |
| C6-C7 | 1.502 |
| C7:C8 | 1.393 |
| C8:C9 | 1.390 |
| C9:C10 | 1.391 |
| C10:C11 | 1.390 |
| C11:C12 | 1.390 |
| C6-C13 | 1.529 |
| C13-N2 | 1.464 |
| C12:C7 | 1.393 |
| C3-H14 | 1.089 |
| C3-H15 | 1.096 |
| C4-H16 | 1.088 |
| C4-H17 | 1.095 |
| C6-H18 | 1.097 |
| C8-H19 | 1.081 |
| C9-H20 | 1.081 |
| C10-H21 | 1.081 |
| C11-H22 | 1.081 |
| C12-H23 | 1.083 |
| C13-H24 | 1.097 |
| C13-H25 | 1.089 |

| angle | value (degrees) |
| --- | --- |
| Br1-N2-C3 | 108.6 |
| Br1-N2-C13 | 108.5 |
| C3-N2-C13 | 109.2 |
| N2-C3-C4 | 107.1 |
| C3-C4-O5 | 111.2 |
| C4-O5-C6 | 110.7 |
| O5-C6-C7 | 109.2 |
| O5-C6-C13 | 109.9 |
| C7-C6-C13 | 110.5 |
| C6-C7-C8 | 120.8 |
| C6-C7-C12 | 119.7 |
| C8-C7-C12 | 119.4 |
| C7-C8-C9 | 120.1 |
| C8-C9-C10 | 120.3 |

C#C[C@@H]1CN(Br)CCO1:

| bond | length (Å) |
| --- | --- |
| C1#C2 | 1.204 |
| C2-C3 | 1.460 |
| C3-C4 | 1.530 |
| C4-N5 | 1.463 |
| N5-Br6 | 1.897 |
| N5-C7 | 1.464 |
| C7-C8 | 1.518 |
| C8-O9 | 1.417 |
| O9-C3 | 1.418 |
| C1-H10 | 1.062 |
| C3-H11 | 1.097 |
| C4-H12 | 1.096 |
| C4-H13 | 1.088 |
| C7-H14 | 1.089 |
| C7-H15 | 1.096 |
| C8-H16 | 1.095 |
| C8-H17 | 1.087 |

| angle | value (degrees) |
| --- | --- |
| C1-C2-C3 | 177.7 |
| C2-C3-C4 | 110.3 |
| C2-C3-O9 | 108.7 |
| C4-C3-O9 | 110.5 |
| C3-C4-N5 | 107.2 |
| C4-N5-Br6 | 108.3 |
| C4-N5-C7 | 109.3 |
| Br6-N5-C7 | 108.8 |
| N5-C7-C8 | 107.1 |
| C7-C8-O9 | 111.1 |
| C8-O9-C3 | 110.1 |